# Electron affinities of radicals, computed (gas phase, 298.15 K, ±0.5 kcal/mol)

radical: anion | electron affinity (kcal/mol)
C=Cc1cccc(C[NH])c1Cl: C=Cc1cccc(C[NH-])c1Cl | 28.1